Calculated bond lengths and angles of CC(=O)c1cc(CO)n[nH]1 (isolated molecules, atoms numbered as in the SMILES, hydrogens last)

bond: length (Å)
C1-C2: 1.501
C2=O3: 1.217
C2-C4: 1.471
C4:C5: 1.382
C5:C6: 1.408
C6-C7: 1.492
C7-O8: 1.422
C6:N9: 1.337
N9:N10: 1.333
N10:C4: 1.353

angle: value (degrees)
C1-C2-O3: 123.0
C1-C2-C4: 117.5
O3-C2-C4: 119.6
C2-C4-C5: 134.0
C2-C4-N10: 119.9
C5-C4-N10: 106.1
C4-C5-C6: 104.7
C5-C6-C7: 128.9
C5-C6-N9: 111.0
C7-C6-N9: 120.1
C6-C7-O8: 112.4
C6-N9-N10: 104.9
N9-N10-C4: 113.2